**Computed electron affinities of radicals (isolated molecules, 298.15 K, ±0.5 kcal/mol)**

radical: anion, electron affinity (kcal/mol)
[NH]C(CO)C(=O)OCC(F)(F)F: [NH-]C(CO)C(=O)OCC(F)(F)F, 46.6
N[C](CO)C(=O)OCC(F)(F)F: N[C-](CO)C(=O)OCC(F)(F)F, 38.1
NC(C[O])C(=O)OCC(F)(F)F: NC(C[O-])C(=O)OCC(F)(F)F, 60.1
O=C[C]1CNC(=O)C1: O=C[C-]1CNC(=O)C1, 47.4
O=CC1C[N]C(=O)C1: O=CC1C[N-]C(=O)C1, 70.0
O=CC1[CH]C(=O)NC1: O=CC1[CH-]C(=O)NC1, 46.9
CN(C)C1=CC(Cl)=N[N]1: CN(C)c1cc(Cl)n[n-]1, 56.3
[CH2]C(=O)CCO[SiH2]CCO: [CH2-]C(=O)CCO[SiH2]CCO, 59.6
N#Cc1nc([S])cs1: N#Cc1nc([S-])cs1, 68.7